Conformers (computed, isolated molecules, atoms numbered as in the SMILES, hydrogens last, from a machine-learned potential, ±0.004 eV):

F[C@H](C[C@H]1CO1)c1ccc(Cl)cc1

conformer	shape	relative energy (eV)
1	F1-C2-C3-C4 178°; C2-C3-C4-C5 -134°; F1-C2-C7-C8 -148°	0.000
2	F1-C2-C3-C4 72°; C2-C3-C4-C5 -22°; F1-C2-C7-C8 23°	0.034
3	F1-C2-C3-C4 174°; C2-C3-C4-C5 92°; F1-C2-C7-C8 40°	0.047
4	F1-C2-C3-C4 -66°; C2-C3-C4-C5 91°; F1-C2-C7-C8 -168°	0.051
5	F1-C2-C3-C4 -63°; C2-C3-C4-C5 -154°; F1-C2-C7-C8 -157°	0.065

F[C@H](CCc1ccccc1)c1ccncc1

conformer	shape	relative energy (eV)
1	F1-C2-C3-C4 61°; C2-C3-C4-C5 63°; C3-C4-C5-C6 -101°; F1-C2-C11-C12 -164°	0.000
2	F1-C2-C3-C4 179°; C2-C3-C4-C5 -59°; C3-C4-C5-C6 128°; F1-C2-C11-C12 -133°	0.030
3	F1-C2-C3-C4 -62°; C2-C3-C4-C5 179°; C3-C4-C5-C6 -84°; F1-C2-C11-C12 -170°	0.036
4	F1-C2-C3-C4 61°; C2-C3-C4-C5 180°; C3-C4-C5-C6 -92°; F1-C2-C11-C12 16°	0.042

F[C@H](CCl)C1CCC1

conformer	shape	relative energy (eV)
1	F1-C2-C3-Cl4 172°; F1-C2-C5-C6 -52°	0.000
2	F1-C2-C3-Cl4 66°; F1-C2-C5-C6 -51°	0.034
3	F1-C2-C3-Cl4 -67°; F1-C2-C5-C6 -172°	0.038
4	F1-C2-C3-Cl4 -66°; F1-C2-C5-C6 -67°	0.073
5	F1-C2-C3-Cl4 64°; F1-C2-C5-C6 49°	0.081

F[C@H](CCl)CC1CC1

conformer	shape	relative energy (eV)
1	F1-C2-C3-Cl4 172°; F1-C2-C5-C6 63°; C2-C5-C6-C7 162°	0.000
2	F1-C2-C3-Cl4 -70°; F1-C2-C5-C6 -180°; C2-C5-C6-C7 77°	0.030
3	F1-C2-C3-Cl4 170°; F1-C2-C5-C6 -67°; C2-C5-C6-C7 85°	0.040
4	F1-C2-C3-Cl4 66°; F1-C2-C5-C6 -60°; C2-C5-C6-C7 -154°	0.042
5	F1-C2-C3-Cl4 66°; F1-C2-C5-C6 -172°; C2-C5-C6-C7 -163°	0.052

F[C@H](CCl)OC(F)(F)F

conformer	shape	relative energy (eV)
1	F1-C2-C3-Cl4 172°; F1-C2-O5-C6 -91°; C2-O5-C6-F7 56°	0.000
2	F1-C2-C3-Cl4 65°; F1-C2-O5-C6 -90°; C2-O5-C6-F7 -65°	0.018
3	F1-C2-C3-Cl4 -61°; F1-C2-O5-C6 -88°; C2-O5-C6-F7 55°	0.070
4	F1-C2-C3-Cl4 68°; F1-C2-O5-C6 76°; C2-O5-C6-F7 76°	0.128

F[C@H](CCl)c1ccncc1

conformer	shape	relative energy (eV)
1	F1-C2-C3-Cl4 172°; F1-C2-C5-C6 35°	0.000
2	F1-C2-C3-Cl4 66°; F1-C2-C5-C6 -160°	0.000